Distorted molecules: computed positions (Å), displacements from the relaxed shape (Å), forces (meV/Å, ±9) and work on the way back, half of force times distance (meV); atoms in the order of the SMILES, hydrogens last

# NC(=O)/N=C\C=C/c1ccc(N)cc1

25
positions, displacements, forces, work
N -0.452 3.842 -3.515 0.000 0.000 0.000 -13 -43 7 0
C 0.323 2.810 -3.078 0.000 0.000 0.000 109 107 26 0
O 1.534 2.843 -3.041 0.000 0.000 0.000 40 -12 -23 0
N -0.458 1.688 -2.712 0.000 0.000 0.000 188 327 295 0
C -0.326 1.220 -1.526 0.000 0.000 0.000 -2001 -2798 -1419 0
C 0.366 1.603 -0.407 -0.070 -0.202 0.027 2802 9893 -3739 1148
C 0.662 1.191 0.744 0.000 0.000 0.000 447 -3669 4544 0
C 0.364 -0.199 1.097 0.000 0.000 0.000 171 -423 791 0
C -0.025 -0.508 2.406 0.000 0.000 0.000 5 -111 -45 0
C -0.327 -1.805 2.783 0.000 0.000 0.000 -24 9 26 0
C -0.230 -2.851 1.860 0.000 0.000 0.000 7 37 -40 0
N -0.470 -4.164 2.251 0.000 0.000 0.000 -5 -43 -10 0
C 0.196 -2.560 0.562 0.000 0.000 0.000 -28 10 46 0
C 0.490 -1.257 0.191 0.000 0.000 0.000 10 17 -5 0
H 0.021 4.590 -3.988 0.000 0.000 0.000 11 4 -1 0
H -1.403 3.648 -3.765 0.000 0.000 0.000 -3 0 4 0
H -0.897 0.324 -1.301 0.000 0.000 0.000 -473 -250 -503 0
H 0.793 2.817 -0.569 0.000 0.000 0.000 -1186 -3259 341 0
H 1.123 1.780 1.528 0.000 0.000 0.000 -76 207 -316 0
H -0.103 0.287 3.136 0.000 0.000 0.000 3 9 11 0
H -0.630 -2.017 3.800 0.000 0.000 0.000 -7 -8 2 0
H -0.703 -4.792 1.500 0.000 0.000 0.000 -3 14 22 0
H -1.094 -4.266 3.033 0.000 0.000 0.000 6 -1 -2 0
H 0.317 -3.364 -0.152 0.000 0.000 0.000 1 -7 -13 0
H 0.859 -1.065 -0.807 0.000 0.000 0.000 20 -7 2 0

Sum of the work: 1148 meV. Energy above the relaxed shape: 1295 meV

# COCC[C@H](Cl)[Si](C)(C)C

27
positions, displacements, forces, work
C 2.328 3.476 0.169 -0.034 -0.008 0.014 2442 -293 95 40
O 1.365 2.489 -0.033 -0.002 -0.016 -0.004 -545 841 383 7
C 1.782 1.485 -0.881 -0.021 0.013 0.005 1172 -1127 -741 21
C 0.699 0.437 -0.966 0.002 -0.007 0.012 -354 217 358 -1
C 0.349 -0.203 0.376 -0.010 0.006 0.022 306 -179 -75 3
Cl 1.791 -1.197 0.931 0.023 0.003 0.011 -283 186 0 3
Si -1.166 -1.356 0.315 0.004 -0.031 -0.016 154 955 22 15
C -2.604 -0.250 -0.118 0.025 0.005 0.022 -617 291 -1260 21
C -0.910 -2.665 -0.977 0.006 0.007 -0.044 -439 -1812 2603 65
C -1.446 -2.043 1.997 -0.026 -0.002 -0.034 1960 498 1605 53
H 1.963 4.249 0.838 0.008 0.007 0.021 -253 -153 -9 2
H 3.291 3.024 0.631 0.029 -0.030 0.024 -1429 565 -494 35
H 2.687 3.954 -0.774 0.049 0.005 0.023 -527 -302 389 9
H 2.050 1.849 -1.898 0.026 -0.029 -0.018 -334 112 407 10
H 2.705 0.999 -0.503 -0.015 -0.019 -0.010 -234 262 41 1
H -0.202 0.933 -1.323 0.000 -0.012 0.024 -194 27 -138 2
H 0.969 -0.329 -1.683 -0.005 -0.009 0.024 120 -134 -173 2
H 0.232 0.586 1.130 -0.014 0.018 0.019 28 -259 -131 4
H -3.550 -0.809 -0.125 0.005 0.022 -0.026 192 -6 138 1
H -2.535 0.164 -1.155 -0.004 0.023 -0.004 139 -337 648 5
H -2.762 0.619 0.519 -0.028 0.029 -0.024 203 -88 255 7
H -0.767 -2.263 -1.922 0.009 -0.003 0.011 279 550 -1849 10
H -1.805 -3.335 -0.945 -0.023 0.000 0.022 601 534 -308 10
H -0.054 -3.311 -0.660 -0.014 -0.038 0.029 -481 565 -456 14
H -2.326 -2.628 2.070 0.008 0.007 0.000 -953 -539 121 6
H -1.450 -1.250 2.809 0.051 0.002 0.029 -245 -712 -1076 23
H -0.577 -2.687 2.296 0.009 -0.004 -0.014 -705 340 -354 1

Sum of the work: 368 meV. Energy above the relaxed shape: 369 meV

# CO/C=C(\C)SC

17
positions, displacements, forces, work
C 0.494 -2.854 1.125 0.000 0.000 0.000 0 -7 10 0
O 0.298 -1.911 0.083 0.000 0.000 0.000 -2 10 -1 0
C -0.270 -0.750 0.500 0.000 0.000 0.000 2 -24 27 0
C -0.483 0.276 -0.333 0.000 0.000 0.000 -59 28 -120 0
C -0.100 0.256 -1.781 0.000 0.000 0.000 -1912 169 -1287 0
S -1.364 1.656 0.313 0.000 0.000 0.000 -1 5 9 0
C -0.094 2.938 0.224 0.000 0.000 0.000 -4 17 -26 0
H 0.970 -3.720 0.677 0.000 0.000 0.000 -6 2 -5 0
H -0.459 -3.150 1.566 0.000 0.000 0.000 5 3 -2 0
H 1.142 -2.445 1.901 0.000 0.000 0.000 0 -4 -2 0
H -0.561 -0.700 1.544 0.000 0.000 0.000 9 1 -19 0
H 0.428 -0.663 -2.024 0.000 0.000 0.000 -73 -6 -51 0
H 0.548 1.099 -2.025 0.000 0.000 0.000 -102 2 -56 0
H -1.076 0.342 -2.471 -0.089 0.007 -0.062 2139 -182 1499 142
H -0.552 3.856 0.587 0.000 0.000 0.000 5 -11 6 0
H 0.754 2.681 0.853 0.000 0.000 0.000 4 0 9 0
H 0.234 3.095 -0.801 0.000 0.000 0.000 -7 -4 10 0

Sum of the work: 142 meV. Energy above the relaxed shape: 158 meV

# C=CC[C@H](/C=C\c1ccccc1)OC=C

31
positions, displacements, forces, work
C -0.050 1.088 -3.280 0.000 0.000 0.000 11 -54 -14 0
C 0.088 -0.236 -3.342 0.000 0.000 0.000 -7 46 12 0
C -0.312 -1.220 -2.282 0.000 0.000 0.000 29 62 -43 0
C -0.917 -0.611 -1.030 0.000 0.000 0.000 -950 -1409 285 0
C -1.137 -1.702 0.059 -0.093 -0.089 -0.018 7844 6772 2505 689
C -0.340 -1.647 1.215 0.000 0.000 0.000 -2152 -1040 -1863 0
C 0.725 -0.717 1.627 0.000 0.000 0.000 -209 -18 -359 0
C 1.697 -0.235 0.745 0.000 0.000 0.000 38 31 -44 0
C 2.669 0.659 1.180 0.000 0.000 0.000 -2 -17 -13 0
C 2.691 1.082 2.504 0.000 0.000 0.000 29 4 -9 0
C 1.742 0.593 3.397 0.000 0.000 0.000 -13 -19 -1 0
C 0.776 -0.304 2.963 0.000 0.000 0.000 -35 -24 42 0
O -2.220 -0.148 -1.398 0.000 0.000 0.000 -77 257 -167 0
C -2.778 0.802 -0.610 0.000 0.000 0.000 -13 -23 -61 0
C -2.275 1.373 0.486 0.000 0.000 0.000 16 18 19 0
H -0.508 1.584 -2.436 0.000 0.000 0.000 -9 9 5 0
H 0.285 1.714 -4.095 0.000 0.000 0.000 -2 -3 7 0
H 0.538 -0.669 -4.228 0.000 0.000 0.000 12 -8 -20 0
H -1.027 -1.937 -2.694 0.000 0.000 0.000 9 12 -2 0
H 0.565 -1.807 -1.992 0.000 0.000 0.000 -8 8 8 0
H -0.318 0.243 -0.708 0.000 0.000 0.000 -19 -232 307 0
H -1.821 -2.354 -0.075 0.000 0.000 0.000 -4589 -4397 -848 0
H -0.601 -2.406 1.944 0.000 0.000 0.000 124 24 222 0
H 1.713 -0.579 -0.280 0.000 0.000 0.000 -10 8 18 0
H 3.413 1.019 0.483 0.000 0.000 0.000 -2 -4 4 0
H 3.449 1.774 2.840 0.000 0.000 0.000 -11 6 3 0
H 1.757 0.908 4.431 0.000 0.000 0.000 -1 -4 -5 0
H 0.040 -0.683 3.660 0.000 0.000 0.000 -3 1 -6 0
H -3.748 1.079 -0.998 0.000 0.000 0.000 9 0 6 0
H -1.323 1.112 0.921 0.000 0.000 0.000 -3 -7 7 0
H -2.864 2.134 0.972 0.000 0.000 0.000 -3 -2 3 0

Sum of the work: 689 meV. Energy above the relaxed shape: 639 meV

# OC/C=C\c1ccc(F)cc1

20
positions, displacements, forces, work
O -1.453 -2.594 -0.737 0.080 -0.014 -0.010 -4284 -735 597 169
C -0.123 -2.461 -0.780 -0.015 0.006 -0.056 2898 607 2230 82
C 0.460 -2.243 0.622 -0.001 -0.078 -0.007 -1119 7531 -729 291
C 0.565 -0.925 1.200 -0.085 0.018 0.051 1668 -4736 -421 124
C 0.299 0.280 0.499 -0.025 -0.074 -0.040 2240 3701 1882 203
C 1.081 1.504 0.767 -0.056 0.049 -0.063 1895 -2472 2217 183
C 0.810 2.777 0.295 -0.075 0.073 0.012 2933 -778 1159 131
C -0.236 2.906 -0.566 -0.027 0.061 -0.013 -1673 -960 -546 3
F -0.497 4.062 -1.134 -0.028 0.010 -0.053 -55 1217 -434 -18
C -1.076 1.853 -0.834 -0.024 0.063 0.013 2850 -2984 2823 110
C -0.780 0.515 -0.222 0.004 -0.028 0.074 -3856 1674 -4026 180
H -1.760 -3.130 0.033 0.024 0.060 0.063 656 737 -1048 3
H 0.328 -3.399 -0.979 -0.009 -0.012 0.131 742 -831 -1611 104
H 0.110 -1.601 -1.448 -0.010 0.065 -0.026 171 -993 324 37
H 0.743 -2.977 1.239 -0.022 0.038 0.010 963 -3073 1811 60
H 1.143 -0.865 2.163 0.016 0.019 0.041 -896 35 -943 26
H 2.008 1.267 1.495 0.022 -0.060 0.006 -2058 1087 -1776 61
H 1.592 3.543 0.501 0.081 -0.014 0.004 -1180 -359 -245 46
H -1.865 1.935 -1.465 0.044 -0.017 0.020 -2187 360 -1673 68
H -1.447 -0.332 -0.505 0.009 -0.052 -0.014 293 974 411 27

Sum of the work: 1890 meV. Energy above the relaxed shape: 1918 meV